Reaction thermochemistry, computed (isolated molecules, 298.15 K, machine-learned potential, ±3 kJ/mol):

reaction                                                                                                        reaction enthalpy (kJ/mol)  ΔG (kJ/mol)
C=Cc1cccc(NC(=O)C[N+](=O)[O-])c1 + chlorine, ClCl → C=Cc1cccc(NC(=O)C[N+](=O)[O-])c1Cl + hydrogen chloride, Cl  -118                        -114
C=Cc1cccc(NC(=O)C[N+](=O)[O-])c1 + chlorine, ClCl → C=Cc1cc(NC(=O)C[N+](=O)[O-])ccc1Cl + hydrogen chloride, Cl  -118                        -114
CC(=O)CCCOC(C)=O + methylamine, CN → CN=C(C)CCCOC(C)=O + water, O                                               6                           16
CC(=O)CCCOC(C)=O + water, O → CC(=O)OCCCC(C)(O)O                                                                -18                         35
CC(CS)C(=O)O + methylamine, CN → CNC(=O)C(C)CS + water, O                                                       -33                         -33
CC(CS)C(=O)O + methanol, CO → COC(=O)C(C)CS + water, O                                                          -24                         -20
N#CCC(=O)Oc1ccccc1 + chlorine, ClCl → N#CCC(=O)Oc1cccc(Cl)c1 + hydrogen chloride, Cl                            -119                        -117
N#CCC(=O)Oc1ccccc1 + methane, C → acetonitrile, CC#N + phenyl acetate, CC(=O)Oc1ccccc1                          -15                         -23